Molecules relaxed and distorted, calculated positions (nm). Atoms in the order of the SMILES, hydrogens last

**C=C/C=C/CO[C@H](F)C=C**

Relaxed:
Positions:
C1 -0.2984 0.2165 -0.1492
C2 -0.2372 0.1687 -0.0401
C3 -0.1813 0.0349 -0.0317
C4 -0.1196 -0.0132 0.0770
C5 -0.0632 -0.1511 0.0857
O6 0.0778 -0.1492 0.1120
C7 0.1531 -0.1062 0.0053
F8 0.1485 -0.2035 -0.0951
C9 0.2939 -0.0883 0.0494
C10 0.3613 0.0239 0.0262
H11 -0.3093 0.1556 -0.2379
H12 -0.3386 0.3166 -0.1520
H13 -0.2275 0.2314 0.0479
H14 -0.1913 -0.0282 -0.1195
H15 -0.1080 0.0497 0.1646
H16 -0.1059 -0.2054 0.1698
H17 -0.0832 -0.2072 -0.0057
H18 0.1121 -0.0156 -0.0400
H19 0.3382 -0.1723 0.1012
H20 0.3151 0.1069 -0.0257
H21 0.4636 0.0361 0.0585

250.9 kJ/mol higher:
Positions:
C1 -0.2984 0.2165 -0.1492
C2 -0.2372 0.1687 -0.0401
C3 -0.1813 0.0349 -0.0317
C4 -0.1196 -0.0132 0.0770
C5 -0.0632 -0.1511 0.0857
O6 0.0778 -0.1492 0.1120
C7 0.1531 -0.1062 0.0053
F8 0.1485 -0.2035 -0.0951
C9 0.2939 -0.0883 0.0494
C10 0.3305 0.0203 0.0166
H11 -0.3093 0.1556 -0.2379
H12 -0.3386 0.3166 -0.1520
H13 -0.2275 0.2314 0.0479
H14 -0.1913 -0.0282 -0.1195
H15 -0.1080 0.0497 0.1646
H16 -0.1059 -0.2054 0.1698
H17 -0.0832 -0.2072 -0.0057
H18 0.1121 -0.0156 -0.0400
H19 0.3382 -0.1723 0.1012
H20 0.3151 0.1069 -0.0257
H21 0.4636 0.0361 0.0585

**C=C[C@H](S/C=C/CF)C(N)=O**

187.4 kJ/mol higher:
Positions:
C1 0.0995 0.0601 0.3686
C2 0.1205 0.0741 0.2417
C3 0.0189 0.0348 0.1328
S4 0.0757 -0.1058 0.0514
C5 -0.0585 -0.1172 -0.0803
C6 -0.0364 -0.1693 -0.2027
C7 -0.1476 -0.1811 -0.2954
F8 -0.1186 -0.1213 -0.4219
C9 -0.0053 0.1630 0.0482
N10 0.0962 0.1908 -0.0485
O11 -0.0944 0.2265 0.0592
H12 0.0079 0.0272 0.4062
H13 0.1776 0.0887 0.4349
H14 0.2288 0.0969 0.2035
H15 -0.0759 0.0267 0.1872
H16 -0.1461 -0.0615 -0.0587
H17 0.0550 -0.2141 -0.2331
H18 -0.2454 -0.1301 -0.2650
H19 -0.1730 -0.2826 -0.3166
H20 0.0714 0.2637 -0.1081
H21 0.1491 0.1219 -0.0665

Relaxed:
Positions:
C1 0.1043 0.0612 0.3663
C2 0.1257 0.0692 0.2352
C3 0.0196 0.0405 0.1333
S4 0.0716 -0.1065 0.0390
C5 -0.0544 -0.1092 -0.0825
C6 -0.0396 -0.1680 -0.2014
C7 -0.1517 -0.1790 -0.2985
F8 -0.1155 -0.1187 -0.4187
C9 -0.0050 0.1624 0.0443
N10 0.0922 0.1901 -0.0463
O11 -0.1036 0.2313 0.0606
H12 0.0079 0.0328 0.4058
H13 0.1829 0.0839 0.4369
H14 0.2227 0.0982 0.1968
H15 -0.0750 0.0193 0.1828
H16 -0.1490 -0.0642 -0.0539
H17 0.0555 -0.2112 -0.2303
H18 -0.2410 -0.1288 -0.2614
H19 -0.1753 -0.2829 -0.3214
H20 0.0729 0.2634 -0.1122
H21 0.1549 0.1166 -0.0743